Enthalpies of homolysis, calculated (gas phase, 298.15 K, machine-learned potential, ±2 kJ/mol)

COC(=O)CC(=N)OCCCl

| bond | radicals formed | enthalpy of homolysis (kJ/mol) |
| --- | --- | --- |
| C-O | COC(=O)CC(=N)[O] + [CH2]CCl | 335 |
| C-Cl | [CH2]COC(=N)CC(=O)OC + chlorine atom, [Cl] | 354 |
| C-C | CO[C]=O + [CH2]C(=N)OCCCl | 363 |
| C-C | [CH2]OC(=N)CC(=O)OC + [CH2]Cl | 367 |
| C-O | methyl radical, [CH3] + N=C(CC([O])=O)OCCCl | 375 |
| C-C | [CH2]C(=O)OC + N=[C]OCCCl | 377 |
| C-H | COC(=O)[CH]C(=N)OCCCl + hydrogen atom, [H] | 379 |
| C-H | COC(=O)CC(=N)O[CH]CCl + hydrogen atom, [H] | 401 |
| C-H | COC(=O)CC(=N)OC[CH]Cl + hydrogen atom, [H] | 408 |
| C-O | COC(=O)C[C]=N + [O]CCCl | 417 |
| N-H | COC(=O)CC(=[N])OCCCl + hydrogen atom, [H] | 418 |
| C-H | [CH2]OC(=O)CC(=N)OCCCl + hydrogen atom, [H] | 418 |
| C-O | methoxy radical, C[O] + N=C(C[C]=O)OCCCl | 423 |

COC(=O)CC(=N)OCCl

| bond | radicals formed | enthalpy of homolysis (kJ/mol) |
| --- | --- | --- |
| C-O | COC(=O)CC(=N)[O] + [CH2]Cl | 324 |
| C-Cl | [CH2]OC(=N)CC(=O)OC + chlorine atom, [Cl] | 342 |
| C-C | CO[C]=O + [CH2]C(=N)OCCl | 363 |
| C-C | [CH2]C(=O)OC + N=[C]OCCl | 377 |
| C-O | methyl radical, [CH3] + N=C(CC([O])=O)OCCl | 377 |
| C-H | COC(=O)[CH]C(=N)OCCl + hydrogen atom, [H] | 380 |
| C-O | COC(=O)C[C]=N + [O]CCl | 401 |
| C-H | COC(=O)CC(=N)O[CH]Cl + hydrogen atom, [H] | 407 |
| C-H | [CH2]OC(=O)CC(=N)OCCl + hydrogen atom, [H] | 418 |
| C-O | methoxy radical, C[O] + N=C(C[C]=O)OCCl | 420 |
| N-H | COC(=O)CC(=[N])OCCl + hydrogen atom, [H] | 422 |

COC(=O)COC(=N)CC1CCC1

| bond | radicals formed | enthalpy of homolysis (kJ/mol) |
| --- | --- | --- |
| C-O | [CH2]C(=O)OC + N=C([O])CC1CCC1 | 313 |
| C-C | [CH2]C(=N)OCC(=O)OC + [CH]1CCC1 | 357 |
| C-O | methyl radical, [CH3] + N=C(CC1CCC1)OCC([O])=O | 370 |
| C-C | CO[C]=O + [CH2]OC(=N)CC1CCC1 | 383 |
| C-H | COC(=O)[CH]OC(=N)CC1CCC1 + hydrogen atom, [H] | 388 |
| C-H | COC(=O)COC(=N)[CH]C1CCC1 + hydrogen atom, [H] | 389 |
| C-C | COC(=O)CO[C]=N + [CH2]C1CCC1 | 401 |
| C-H | COC(=O)COC(=N)C[C]1CCC1 + hydrogen atom, [H] | 408 |
| N-H | COC(=O)COC(=[N])CC1CCC1 + hydrogen atom, [H] | 416 |
| C-H | [CH2]OC(=O)COC(=N)CC1CCC1 + hydrogen atom, [H] | 417 |
| C-H | COC(=O)COC(=N)CC1C[CH]C1 + hydrogen atom, [H] | 418 |
| C-O | COC(=O)C[O] + N=[C]CC1CCC1 | 420 |
| C-O | methoxy radical, C[O] + N=C(CC1CCC1)OC[C]=O | 420 |
| C-H | COC(=O)COC(=N)CC1[CH]CC1 + hydrogen atom, [H] | 421 |

COC(=O)COC(=N)CCC#N

| bond | radicals formed | enthalpy of homolysis (kJ/mol) |
| --- | --- | --- |
| C-O | [CH2]C(=O)OC + N#CCCC(=N)[O] | 321 |
| C-C | [CH2]C(=N)OCC(=O)OC + [CH2]C#N | 323 |
| C-O | methyl radical, [CH3] + N#CCCC(=N)OCC([O])=O | 376 |
| C-C | CO[C]=O + [CH2]OC(=N)CCC#N | 386 |
| C-H | COC(=O)COC(=N)C[CH]C#N + hydrogen atom, [H] | 391 |
| C-H | COC(=O)[CH]OC(=N)CCC#N + hydrogen atom, [H] | 392 |
| C-H | COC(=O)COC(=N)[CH]CC#N + hydrogen atom, [H] | 401 |
| C-C | COC(=O)CO[C]=N + [CH2]CC#N | 406 |
| N-H | COC(=O)COC(=[N])CCC#N + hydrogen atom, [H] | 418 |
| C-O | COC(=O)C[O] + N#CCC[C]=N | 418 |
| C-H | [CH2]OC(=O)COC(=N)CCC#N + hydrogen atom, [H] | 419 |
| C-O | methoxy radical, C[O] + N#CCCC(=N)OC[C]=O | 422 |
| C-C | [CH2]CC(=N)OCC(=O)OC + [C]#N | 507 |